Deprotonation enthalpies of NCC1CCN(S)CC1 (calculated, gas phase, 298.15 K, ±0.5 kcal/mol)

ion formed	atom	deprotonation enthalpy (kcal/mol)
NCC1CCN([S-])CC1	S	352.1
[NH-]CC1CCN(S)CC1	N	391.2